# Bond dissociation enthalpies, computed (gas phase, 298.15 K, ±0.5 kcal/mol)

## O=C(O)N1CCN(CO)CC1

bond: radicals formed, bond dissociation enthalpy (kcal/mol)
O-H: [O]C(=O)N1CCN(CO)CC1 + [H], 108.1
C-O: O=[C]N1CCN(CO)CC1 + [OH], 107.8
O-H: [O]CN1CCN(C(=O)O)CC1 + [H], 105.1
C-N: O=[C]O + OCN1CC[N]CC1, 97.6
C-H: O=C(O)N1CCN([CH]O)CC1 + [H], 95.3
C-H: O=C(O)N1[CH]CN(CO)CC1 + [H], 94.8
C-H: O=C(O)N1C[CH]N(CO)CC1 + [H], 92.8
C-O: [CH2]N1CCN(C(=O)O)CC1 + [OH], 90.8
C-N: O=C(O)N1CC[N]CC1 + [CH2]O, 82.6

## O=C(O)N1CCN(Cl)CC1

O-H: [O]C(=O)N1CCN(Cl)CC1 + [H], 108.6
C-O: O=[C]N1CCN(Cl)CC1 + [OH], 108.2
C-N: O=[C]O + ClN1CC[N]CC1, 97.3
C-H: O=C(O)N1C[CH]N(Cl)CC1 + [H], 96.6
C-H: O=C(O)N1[CH]CN(Cl)CC1 + [H], 95.1
Cl-N: O=C(O)N1CC[N]CC1 + [Cl], 58.8

## O=C(O)N1CCN([N+](=O)[O-])CC1

O-H: [O]C(=O)N1CCN([N+](=O)[O-])CC1 + [H], 109.1
C-O: O=[C]N1CCN([N+](=O)[O-])CC1 + [OH], 108.5
C-N: O=[C]O + O=[N+]([O-])N1CC[N]CC1, 96.3
C-H: O=C(O)N1[CH]CN([N+](=O)[O-])CC1 + [H], 95.3
C-H: O=C(O)N1C[CH]N([N+](=O)[O-])CC1 + [H], 94.6
N-N: O=C(O)N1CC[N]CC1 + O=[N+][O-], 47.4

## O=C(O)N1CCN(c2ccccc2)CC1

C-H: O=C(O)N1CCN(c2[c]cccc2)CC1 + [H], 111.4
C-H: O=C(O)N1CCN(c2c[c]ccc2)CC1 + [H], 110.5
C-H: O=C(O)N1CCN(c2cc[c]cc2)CC1 + [H], 109.9
O-H: [O]C(=O)N1CCN(c2ccccc2)CC1 + [H], 104.6
C-O: O=[C]N1CCN(c2ccccc2)CC1 + [OH], 104.4
C-N: O=[C]O + c1ccc(N2CC[N]CC2)cc1, 93.9
C-H: O=C(O)N1[CH]CN(c2ccccc2)CC1 + [H], 92.6
C-N: O=C(O)N1CC[N]CC1 + [c]1ccccc1, 92.1
C-H: O=C(O)N1C[CH]N(c2ccccc2)CC1 + [H], 89.3